Bond dissociation enthalpy by substituent, calculated (isolated molecules, 298.15 K, from a machine-learned potential, ±2 kJ/mol):

substituent	molecule	product	bond dissociation enthalpy (kJ/mol)
2-furyl	OCC(Br)c1ccco1	OC[C](Br)c1ccco1 + [H]	364.9
4-nitrophenyl	O=[N+]([O-])c1ccc(C(Br)CO)cc1	O=[N+]([O-])c1ccc([C](Br)CO)cc1 + [H]	372.6
bromo	OCC(Br)Br	OC[C](Br)Br + [H]	410.1
cyanomethyl	N#CCC(Br)CO	N#CC[C](Br)CO + [H]	418.0
fluoromethyl	OCC(Br)CF	OC[C](Br)CF + [H]	418.4

substituent	molecule	product	bond dissociation enthalpy (kJ/mol)
dimethylamino	CN(C)CC(=O)CC#N	CN(C)[CH]C(=O)CC#N + [H]	316.4
methylthio	CSCC(=O)CC#N	CS[CH]C(=O)CC#N + [H]	347.2
acetoxy	CC(=O)OCC(=O)CC#N	CC(=O)O[CH]C(=O)CC#N + [H]	376.3
carboxymethyl	N#CCC(=O)CCC(=O)O	N#CCC(=O)[CH]CC(=O)O + [H]	394.1
nitro	N#CCC(=O)C[N+](=O)[O-]	N#CCC(=O)[CH][N+](=O)[O-] + [H]	401.7

substituent	molecule	product	bond dissociation enthalpy (kJ/mol)
acetamido	COCNS(=O)(=O)CNC(C)=O	CO[CH]NS(=O)(=O)CNC(C)=O + [H]	401.2
nitro	COCNS(=O)(=O)C[N+](=O)[O-]	CO[CH]NS(=O)(=O)C[N+](=O)[O-] + [H]	404.5
mercapto	COCNS(=O)(=O)CS	CO[CH]NS(=O)(=O)CS + [H]	405.6
fluoro	COCNS(=O)(=O)CF	CO[CH]NS(=O)(=O)CF + [H]	407.2
carboxy	COCNS(=O)(=O)CC(=O)O	CO[CH]NS(=O)(=O)CC(=O)O + [H]	409.5